Isomers (computed, gas phase, 298.15 K, ±0.3 kcal/mol):

**C17H22ClNO4S**

isomer	enthalpy above the lowest of these (kcal/mol)
COC(=O)[C@H]1CCC[C@@H]2C[C@H](Cc3ccc(Cl)c(S)c3)O[C@]21NO	5.6
COC(=O)[C@H]1CCC[C@H]2C[C@H](Cc3ccc(Cl)c(S)c3)O[C@@]21NO	3.7
COC(=O)[C@H]1CCC[C@H]2C[C@H](Cc3ccc(Cl)c(S)c3)O[C@]21NO	0.1
COC(=O)[C@H]1CCC[C@H]2C[C@@H](Cc3ccc(Cl)c(S)c3)O[C@]21NO	0.0

**C7H11FS**

isomer	enthalpy above the lowest of these (kcal/mol)
FCC(=S)CC1CCC1	20.1
CS[C@H]1CCC=C1CF	0.0

**C9H12BrN3**

isomer	enthalpy above the lowest of these (kcal/mol)
C#C[C@]1(N(N)C#N)[C@@H](CC)C[C@H]1Br	4.0
C#C[C@]1(N(N)C#N)[C@@H](CC)C[C@@H]1Br	2.2
C#C[C@]1(N(N)C#N)[C@H](CC)C[C@H]1Br	1.2
C#C[C@]1(N(N)C#N)[C@H](CC)C[C@@H]1Br	0.0